## Heats of reaction (calculated, gas phase, 298.15 K, ±3 kJ/mol)

reaction: heat of reaction (kJ/mol)
C#CCNC(=O)CC=C + chlorine, ClCl ⇌ C#CCNC(=O)C(Cl)C=C + hydrogen chloride, Cl: -115
C#CCNC(=O)CC=C + hydrogen chloride, Cl ⇌ C#CCNC(=O)CC(C)Cl: -73
C#CCNC(=O)CC=C + methane, C ⇌ C#CCNC=O + 1-butene, C=CCC: 38
C#CCNC(=O)CC=C + hydrogen chloride, Cl ⇌ C#CCNC(=O)CCCCl: -68
ON=Cc1cn[nH]n1 + nitric acid, O[N+](=O)[O-] ⇌ O=[N+]([O-])c1n[nH]nc1C=NO + water, O: -80
ON=Cc1cn[nH]n1 + hydrogen, [H][H] ⇌ ONCc1cn[nH]n1: -50
ON=Cc1cn[nH]n1 + methane, C ⇌ C=NO + Cc1cn[nH]n1: 30
ON=Cc1cn[nH]n1 + chlorine, ClCl ⇌ ON=Cc1n[nH]nc1Cl + hydrogen chloride, Cl: -101
CCc1ocnc1F + methane, C ⇌ ethane, CC + Cc1ocnc1F: 10
CCc1ocnc1F + chlorine, ClCl ⇌ CCc1oc(Cl)nc1F + hydrogen chloride, Cl: -107
CCc1ocnc1F + chlorine, ClCl ⇌ CC(Cl)c1ocnc1F + hydrogen chloride, Cl: -117
CCc1ocnc1F + chlorine, ClCl ⇌ Fc1ncoc1CCCl + hydrogen chloride, Cl: -115